# Enthalpies of isomers, calculated (gas phase, 298.15 K)

## C11H19NO2S2 (±1.1 kJ/mol)

{"isomer": "C=CCN(C)[C@H]1C[C@]2(S(C)(=O)=O)CSC[C@@H]12", "delta_h_relative_to_the_lowest_isomer_listed_kj_per_mol": 111}
{"isomer": "C=CCN(C)[C@H]1C[C@@]2(S(C)(=O)=O)CSC[C@H]12", "delta_h_relative_to_the_lowest_isomer_listed_kj_per_mol": 93}
{"isomer": "C=CCN(C)[C@H]1C[C@@]2(S(C)(=O)=O)CSC[C@@H]12", "delta_h_relative_to_the_lowest_isomer_listed_kj_per_mol": 5}
{"isomer": "C=CCN(C)[C@H]1C[C@]2(S(C)(=O)=O)CSC[C@H]12", "delta_h_relative_to_the_lowest_isomer_listed_kj_per_mol": 0}

## C11H12O (±2 kJ/mol)

{"isomer": "C#CC[C@H]1CC[C@@H]1c1ccco1", "delta_h_relative_to_the_lowest_isomer_listed_kj_per_mol": 254}
{"isomer": "CC#C[C@H]1CC[C@@H]1c1ccco1", "delta_h_relative_to_the_lowest_isomer_listed_kj_per_mol": 241}
{"isomer": "C=C/C(=C/c1ccco1)C1CC1", "delta_h_relative_to_the_lowest_isomer_listed_kj_per_mol": 198}
{"isomer": "C#C[C@H]1CC[C@H](c2ccco2)C1", "delta_h_relative_to_the_lowest_isomer_listed_kj_per_mol": 186}
{"isomer": "C=C(Oc1ccccc1)C1CC1", "delta_h_relative_to_the_lowest_isomer_listed_kj_per_mol": 125}
{"isomer": "Cc1ccc([C@H]2C=C(O)C2)cc1", "delta_h_relative_to_the_lowest_isomer_listed_kj_per_mol": 84}
{"isomer": "C1=C(c2ccco2)[C@H]2CC[C@@H]1C2", "delta_h_relative_to_the_lowest_isomer_listed_kj_per_mol": 79}
{"isomer": "C1=C[C@H](Oc2ccccc2)CC1", "delta_h_relative_to_the_lowest_isomer_listed_kj_per_mol": 44}
{"isomer": "C1=C(Oc2ccccc2)CCC1", "delta_h_relative_to_the_lowest_isomer_listed_kj_per_mol": 40}
{"isomer": "O=C(Cc1ccccc1)C1CC1", "delta_h_relative_to_the_lowest_isomer_listed_kj_per_mol": 37}
{"isomer": "Cc1ccc(C(=O)C2CC2)cc1", "delta_h_relative_to_the_lowest_isomer_listed_kj_per_mol": 25}
{"isomer": "O[C@H]1CCC=C1c1ccccc1", "delta_h_relative_to_the_lowest_isomer_listed_kj_per_mol": 0}

## C7H11FO2S (±0.9 kJ/mol)

{"isomer": "C=C[C@H](O/C=C\\CF)[S@](C)=O", "delta_h_relative_to_the_lowest_isomer_listed_kj_per_mol": 2}
{"isomer": "C=C[C@H](O/C=C/CF)[S@](C)=O", "delta_h_relative_to_the_lowest_isomer_listed_kj_per_mol": 1}
{"isomer": "C=C[C@H](O/C=C/CF)[S@@](C)=O", "delta_h_relative_to_the_lowest_isomer_listed_kj_per_mol": 1}
{"isomer": "C=C[C@H](O/C=C\\CF)[S@@](C)=O", "delta_h_relative_to_the_lowest_isomer_listed_kj_per_mol": 0}

## C15H26ClF3NOPS2 (±1.4 kJ/mol)

{"isomer": "CP(C)[C@H]1SC[C@H](CS[C@]2(Cl)CN[C@@H](CO)C2)CC[C@H]1C(F)(F)F", "delta_h_relative_to_the_lowest_isomer_listed_kj_per_mol": 19}
{"isomer": "CP(C)[C@H]1SC[C@H](CS[C@]2(Cl)CN[C@H](CO)C2)CC[C@H]1C(F)(F)F", "delta_h_relative_to_the_lowest_isomer_listed_kj_per_mol": 17}
{"isomer": "CP(C)[C@H]1SC[C@H](CS[C@]2(Cl)CN[C@@H](CO)C2)CC[C@@H]1C(F)(F)F", "delta_h_relative_to_the_lowest_isomer_listed_kj_per_mol": 11}
{"isomer": "CP(C)[C@H]1SC[C@H](CS[C@@]2(Cl)CN[C@@H](CO)C2)CC[C@@H]1C(F)(F)F", "delta_h_relative_to_the_lowest_isomer_listed_kj_per_mol": 0}

## C9H13N3 (±2 kJ/mol)

{"isomer": "CN(C)c1ccc(C2CC2)nn1", "delta_h_relative_to_the_lowest_isomer_listed_kj_per_mol": 164}
{"isomer": "CC[C@H]1CCc2cnnnc2C1", "delta_h_relative_to_the_lowest_isomer_listed_kj_per_mol": 103}
{"isomer": "NC[C@H]1N[C@H]1c1ccc(N)cc1", "delta_h_relative_to_the_lowest_isomer_listed_kj_per_mol": 54}
{"isomer": "NCc1ccnc(C2CCC2)n1", "delta_h_relative_to_the_lowest_isomer_listed_kj_per_mol": 41}
{"isomer": "CC(C)(C)c1cc(CC#N)n[nH]1", "delta_h_relative_to_the_lowest_isomer_listed_kj_per_mol": 0}

## C3H3NS (±1 kJ/mol)

{"isomer": "N#CCC=S", "delta_h_relative_to_the_lowest_isomer_listed_kj_per_mol": 80}
{"isomer": "N#C[C@H]1CS1", "delta_h_relative_to_the_lowest_isomer_listed_kj_per_mol": 77}
{"isomer": "CC(=S)C#N", "delta_h_relative_to_the_lowest_isomer_listed_kj_per_mol": 70}
{"isomer": "N#C/C=C\\S", "delta_h_relative_to_the_lowest_isomer_listed_kj_per_mol": 53}
{"isomer": "c1cscn1", "delta_h_relative_to_the_lowest_isomer_listed_kj_per_mol": 0}

## C12H10F4 (±1.1 kJ/mol)

{"isomer": "FC/C=C\\C=C/c1ccc(C(F)(F)F)cc1", "delta_h_relative_to_the_lowest_isomer_listed_kj_per_mol": 17}
{"isomer": "FC/C=C/C=C\\c1ccc(C(F)(F)F)cc1", "delta_h_relative_to_the_lowest_isomer_listed_kj_per_mol": 10}
{"isomer": "FC/C=C\\C=C\\c1ccc(C(F)(F)F)cc1", "delta_h_relative_to_the_lowest_isomer_listed_kj_per_mol": 8}
{"isomer": "FC/C=C/C=C/c1ccc(C(F)(F)F)cc1", "delta_h_relative_to_the_lowest_isomer_listed_kj_per_mol": 0}

## C6H13NO2S (±0.8 kJ/mol)

{"isomer": "CNS(=O)(=O)[C@@H]1C[C@@H](C)C1", "delta_h_relative_to_the_lowest_isomer_listed_kj_per_mol": 2}
{"isomer": "CNS(=O)(=O)[C@@H]1C[C@H](C)C1", "delta_h_relative_to_the_lowest_isomer_listed_kj_per_mol": 0}